Bond strengths of CS(=O)(=O)CNS(=O)(=O)c1cccc(F)c1 (calculated, isolated molecules, 298.15 K, machine-learned potential, ±3 kJ/mol)

| bond | radicals formed | bond dissociation enthalpy (kJ/mol) |
| --- | --- | --- |
| C-F | CS(=O)(=O)CNS(=O)(=O)c1c[c]ccc1 + [F] | 527 |
| C-H | CS(=O)(=O)CNS(=O)(=O)c1[c]c(F)ccc1 + [H] | 489 |
| C-H | CS(=O)(=O)CNS(=O)(=O)c1cc[c]c(F)c1 + [H] | 485 |
| C-H | CS(=O)(=O)CNS(=O)(=O)c1[c]ccc(F)c1 + [H] | 482 |
| C-H | CS(=O)(=O)CNS(=O)(=O)c1c[c]cc(F)c1 + [H] | 476 |
| N-H | CS(=O)(=O)C[N]S(=O)(=O)c1cccc(F)c1 + [H] | 439 |
| C-H | [CH2]S(=O)(=O)CNS(=O)(=O)c1cccc(F)c1 + [H] | 438 |
| C-H | CS(=O)(=O)[CH]NS(=O)(=O)c1cccc(F)c1 + [H] | 391 |
| C-N | [CH2]S(C)(=O)=O + [NH]S(=O)(=O)c1cccc(F)c1 | 382 |
| C-S | CS(=O)(=O)CN[S](=O)=O + Fc1c[c]ccc1 | 358 |
| N-S | CS(=O)(=O)C[NH] + O=[S](=O)c1cccc(F)c1 | 310 |
| C-S | [CH3] + O=[S](=O)CNS(=O)(=O)c1cccc(F)c1 | 304 |
| C-S | C[S](=O)=O + [CH2]NS(=O)(=O)c1cccc(F)c1 | 277 |